Calculated positions (Å) and forces (eV/Å, ±0.009), a distorted molecule. Atoms in the order of the SMILES, hydrogens last

CC(=O)Oc1cc(C(C)C)on1:

Energy above the relaxed shape: 0.48 eV

C1: at (2.98, -0.51, -3.54); force (0.12, -0.38, -0.15)
C2: at (2.25, -0.03, -2.33); force (1.42, -9.34, -3.29)
O3: at (2.11, 1.01, -2.00); force (-1.33, 10.63, 3.26)
O4: at (1.74, -1.11, -1.65); force (-0.29, -0.89, 0.35)
C5: at (1.02, -0.90, -0.51); force (0.12, -0.06, -0.19)
C6: at (0.12, 0.15, -0.18); force (0.04, -0.04, 0.03)
C7: at (-0.34, -0.24, 1.04); force (-0.02, 0.02, 0.01)
C8: at (-1.32, 0.34, 1.99); force (0.02, -0.02, 0.01)
C9: at (-2.52, -0.59, 2.18); force (-0.02, 0.01, -0.02)
C10: at (-1.77, 1.72, 1.53); force (-0.01, 0.00, 0.02)
O11: at (0.22, -1.41, 1.39); force (-0.04, 0.03, 0.04)
N12: at (1.10, -1.83, 0.40); force (0.00, 0.00, 0.01)
H13: at (3.41, 0.34, -4.05); force (0.00, 0.02, 0.01)
H14: at (2.30, -1.04, -4.19); force (0.02, -0.02, -0.03)
H15: at (3.76, -1.20, -3.24); force (-0.01, 0.01, -0.05)
H16: at (-0.10, 1.04, -0.73); force (-0.02, 0.02, -0.01)
H17: at (-0.81, 0.44, 2.96); force (0.00, 0.00, -0.01)
H18: at (-2.20, -1.58, 2.50); force (0.01, -0.01, 0.00)
H19: at (-3.06, -0.70, 1.24); force (0.01, 0.00, 0.02)
H20: at (-3.20, -0.19, 2.92); force (0.00, 0.00, 0.00)
H21: at (-2.45, 2.16, 2.26); force (0.00, 0.00, -0.01)
H22: at (-2.29, 1.66, 0.58); force (0.00, 0.00, -0.01)
H23: at (-0.92, 2.40, 1.41); force (0.01, 0.01, 0.00)